# Computed deprotonation enthalpies (gas phase, 298.15 K, machine-learned potential, ±0.6 kcal/mol)

## CC(=O)OCC(=O)Nc1cccc(F)c1

ion formed,atom,deprotonation enthalpy (kcal/mol)
CC(=O)OCC(=O)[N-]c1cccc(F)c1,N,338.9
[CH2-]C(=O)OCC(=O)Nc1cccc(F)c1,C,349.7

## CC(=O)Oc1ccc(C(C)C)nc1

ion formed,atom,deprotonation enthalpy (kcal/mol)
[CH2-]C(=O)Oc1ccc(C(C)C)nc1,C,359.6

## C#CCBCC#N

ion formed,atom,deprotonation enthalpy (kcal/mol)
C#CCB[CH-]C#N,C,329.6